Bond strengths, computed (isolated molecules, 298.15 K, from a machine-learned potential, ±3 kJ/mol):

COc1cccc2cc(NC(C)=O)[nH]c12

bond: radicals formed | bond dissociation enthalpy (kJ/mol)
- C-H: COc1cccc2[c]c(NC(C)=O)[nH]c12 + hydrogen atom, [H] | 504.0
- C-N: COc1cccc2c[c][nH]c12 + CC([NH])=O | 497.3
- C-H: COc1cc[c]c2cc(NC(C)=O)[nH]c12 + hydrogen atom, [H] | 476.6
- C-H: COc1[c]ccc2cc(NC(C)=O)[nH]c12 + hydrogen atom, [H] | 474.3
- C-H: COc1c[c]cc2cc(NC(C)=O)[nH]c12 + hydrogen atom, [H] | 471.3
- C-O: methoxy radical, C[O] + CC(=O)Nc1cc2ccc[c]c2[nH]1 | 428.4
- C-H: [CH2]Oc1cccc2cc(NC(C)=O)[nH]c12 + hydrogen atom, [H] | 409.0
- C-H: [CH2]C(=O)Nc1cc2cccc(OC)c2[nH]1 + hydrogen atom, [H] | 408.1
- C-C: COc1cccc2cc(N[C]=O)[nH]c12 + methyl radical, [CH3] | 377.8
- N-H: COc1cccc2c1[N]C(NC(C)=O)=C2 + hydrogen atom, [H] | 376.4
- N-H: COc1cccc2cc([N]C(C)=O)[nH]c12 + hydrogen atom, [H] | 353.2
- C-N: COc1cccc2cc([NH])[nH]c12 + acetyl radical, C[C]=O | 317.0
- C-O: methyl radical, [CH3] + CC(=O)Nc1cc2cccc([O])c2[nH]1 | 244.6

COc1cccc2cc(SC)[nH]c12

- C-H: COc1cccc2[c]c(SC)[nH]c12 + hydrogen atom, [H] | 503.2
- C-H: COc1cc[c]c2cc(SC)[nH]c12 + hydrogen atom, [H] | 477.2
- C-H: COc1[c]ccc2cc(SC)[nH]c12 + hydrogen atom, [H] | 473.7
- C-H: COc1c[c]cc2cc(SC)[nH]c12 + hydrogen atom, [H] | 471.9
- C-O: methoxy radical, C[O] + CSc1cc2ccc[c]c2[nH]1 | 430.4
- C-H: [CH2]Oc1cccc2cc(SC)[nH]c12 + hydrogen atom, [H] | 409.8
- C-H: [CH2]Sc1cc2cccc(OC)c2[nH]1 + hydrogen atom, [H] | 398.1
- C-S: COc1cccc2c[c][nH]c12 + C[S] | 390.9
- N-H: COc1cccc2c1[N]C(SC)=C2 + hydrogen atom, [H] | 389.3
- C-S: COc1cccc2cc([S])[nH]c12 + methyl radical, [CH3] | 247.5
- C-O: methyl radical, [CH3] + CSc1cc2cccc([O])c2[nH]1 | 243.0

COc1cccc2cc([N+](=O)[O-])[nH]c12

- C-H: COc1cccc2[c]c([N+](=O)[O-])[nH]c12 + hydrogen atom, [H] | 510.3
- C-H: COc1cc[c]c2cc([N+](=O)[O-])[nH]c12 + hydrogen atom, [H] | 479.7
- C-H: COc1[c]ccc2cc([N+](=O)[O-])[nH]c12 + hydrogen atom, [H] | 474.8
- C-H: COc1c[c]cc2cc([N+](=O)[O-])[nH]c12 + hydrogen atom, [H] | 473.0
- C-O: methoxy radical, C[O] + O=[N+]([O-])c1cc2ccc[c]c2[nH]1 | 433.4
- C-H: [CH2]Oc1cccc2cc([N+](=O)[O-])[nH]c12 + hydrogen atom, [H] | 412.1
- N-H: COc1cccc2c1[N]C([N+](=O)[O-])=C2 + hydrogen atom, [H] | 400.7
- C-N: COc1cccc2c[c][nH]c12 + O=[N+][O-] | 333.1
- C-O: methyl radical, [CH3] + [O]c1cccc2cc([N+](=O)[O-])[nH]c12 | 251.4

CS(=O)(=O)c1cc2cccc(Br)c2[nH]1

- C-H: CS(=O)(=O)c1[c]c2cccc(Br)c2[nH]1 + hydrogen atom, [H] | 507.0
- C-H: CS(=O)(=O)c1cc2cc[c]c(Br)c2[nH]1 + hydrogen atom, [H] | 478.5
- C-H: CS(=O)(=O)c1cc2[c]ccc(Br)c2[nH]1 + hydrogen atom, [H] | 477.4
- C-H: CS(=O)(=O)c1cc2c[c]cc(Br)c2[nH]1 + hydrogen atom, [H] | 474.5
- C-H: [CH2]S(=O)(=O)c1cc2cccc(Br)c2[nH]1 + hydrogen atom, [H] | 434.1
- N-H: CS(=O)(=O)C1=Cc2cccc(Br)c2[N]1 + hydrogen atom, [H] | 400.9
- C-S: C[S](=O)=O + Brc1cccc2c[c][nH]c12 | 369.7
- C-Br: CS(=O)(=O)c1cc2ccc[c]c2[nH]1 + bromine atom, [Br] | 351.5
- C-S: methyl radical, [CH3] + O=[S](=O)c1cc2cccc(Br)c2[nH]1 | 304.2

CS(=O)(=O)c1cc2cccc(C#N)c2[nH]1

- C-C: CS(=O)(=O)c1cc2ccc[c]c2[nH]1 + [C]#N | 565.7
- C-H: CS(=O)(=O)c1[c]c2cccc(C#N)c2[nH]1 + hydrogen atom, [H] | 508.5
- C-H: CS(=O)(=O)c1cc2cc[c]c(C#N)c2[nH]1 + hydrogen atom, [H] | 480.8
- C-H: CS(=O)(=O)c1cc2c[c]cc(C#N)c2[nH]1 + hydrogen atom, [H] | 476.9
- C-H: CS(=O)(=O)c1cc2[c]ccc(C#N)c2[nH]1 + hydrogen atom, [H] | 476.5
- C-H: [CH2]S(=O)(=O)c1cc2cccc(C#N)c2[nH]1 + hydrogen atom, [H] | 434.4
- N-H: CS(=O)(=O)C1=Cc2cccc(C#N)c2[N]1 + hydrogen atom, [H] | 405.0
- C-S: C[S](=O)=O + N#Cc1cccc2c[c][nH]c12 | 366.5
- C-S: methyl radical, [CH3] + N#Cc1cccc2cc([S](=O)=O)[nH]c12 | 305.5

CS(=O)(=O)c1cc2cccc(C(F)(F)F)c2[nH]1

- C-H: CS(=O)(=O)c1[c]c2cccc(C(F)(F)F)c2[nH]1 + hydrogen atom, [H] | 508.3
- C-F: CS(=O)(=O)c1cc2cccc([C](F)F)c2[nH]1 + fluorine atom, [F] | 495.3
- C-H: CS(=O)(=O)c1cc2cc[c]c(C(F)(F)F)c2[nH]1 + hydrogen atom, [H] | 479.3
- C-H: CS(=O)(=O)c1cc2c[c]cc(C(F)(F)F)c2[nH]1 + hydrogen atom, [H] | 476.7
- C-H: CS(=O)(=O)c1cc2[c]ccc(C(F)(F)F)c2[nH]1 + hydrogen atom, [H] | 476.3
- C-C: CS(=O)(=O)c1cc2ccc[c]c2[nH]1 + F[C](F)F | 468.1
- C-H: [CH2]S(=O)(=O)c1cc2cccc(C(F)(F)F)c2[nH]1 + hydrogen atom, [H] | 434.4
- N-H: CS(=O)(=O)C1=Cc2cccc(C(F)(F)F)c2[N]1 + hydrogen atom, [H] | 405.6
- C-S: C[S](=O)=O + FC(F)(F)c1cccc2c[c][nH]c12 | 368.5
- C-S: methyl radical, [CH3] + O=[S](=O)c1cc2cccc(C(F)(F)F)c2[nH]1 | 305.0

CS(=O)(=O)c1cc2cccc(C(N)=O)c2[nH]1

- C-H: CS(=O)(=O)c1[c]c2cccc(C(N)=O)c2[nH]1 + hydrogen atom, [H] | 507.9
- C-H: CS(=O)(=O)c1cc2[c]ccc(C(N)=O)c2[nH]1 + hydrogen atom, [H] | 475.2
- C-H: CS(=O)(=O)c1cc2c[c]cc(C(N)=O)c2[nH]1 + hydrogen atom, [H] | 475.0
- C-H: CS(=O)(=O)c1cc2cc[c]c(C(N)=O)c2[nH]1 + hydrogen atom, [H] | 465.6
- N-H: CS(=O)(=O)c1cc2cccc(C([NH])=O)c2[nH]1 + hydrogen atom, [H] | 465.0
- C-C: CS(=O)(=O)c1cc2ccc[c]c2[nH]1 + N[C]=O | 443.4
- C-H: [CH2]S(=O)(=O)c1cc2cccc(C(N)=O)c2[nH]1 + hydrogen atom, [H] | 433.8
- C-N: CS(=O)(=O)c1cc2cccc([C]=O)c2[nH]1 + amino radical, [NH2] | 417.5
- N-H: CS(=O)(=O)C1=Cc2cccc(C(N)=O)c2[N]1 + hydrogen atom, [H] | 397.1
- C-S: C[S](=O)=O + NC(=O)c1cccc2c[c][nH]c12 | 366.6
- C-S: methyl radical, [CH3] + NC(=O)c1cccc2cc([S](=O)=O)[nH]c12 | 303.1

CS(=O)(=O)c1cc2cccc(C=O)c2[nH]1

- C-H: CS(=O)(=O)c1[c]c2cccc(C=O)c2[nH]1 + hydrogen atom, [H] | 508.0
- C-H: CS(=O)(=O)c1cc2cc[c]c(C=O)c2[nH]1 + hydrogen atom, [H] | 476.3
- C-H: CS(=O)(=O)c1cc2c[c]cc(C=O)c2[nH]1 + hydrogen atom, [H] | 475.9
- C-H: CS(=O)(=O)c1cc2[c]ccc(C=O)c2[nH]1 + hydrogen atom, [H] | 474.9
- C-C: CS(=O)(=O)c1cc2ccc[c]c2[nH]1 + formyl radical, [CH]=O | 436.0
- C-H: [CH2]S(=O)(=O)c1cc2cccc(C=O)c2[nH]1 + hydrogen atom, [H] | 434.0
- N-H: CS(=O)(=O)C1=Cc2cccc(C=O)c2[N]1 + hydrogen atom, [H] | 414.9
- C-H: CS(=O)(=O)c1cc2cccc([C]=O)c2[nH]1 + hydrogen atom, [H] | 386.8
- C-S: C[S](=O)=O + O=Cc1cccc2c[c][nH]c12 | 366.1
- C-S: methyl radical, [CH3] + O=Cc1cccc2cc([S](=O)=O)[nH]c12 | 303.7